Acidities, calculated (isolated molecules, 298.15 K, machine-learned potential, ±2 kJ/mol):

CN(C)c1cocc1C(N)=O:

ion formed: atom; deprotonation enthalpy (kJ/mol)
CN(C)c1cocc1C([NH-])=O: N; 1497

CN(C)c1cocc1CN:

CN(C)c1cocc1C[NH-]: N; 1626

CN(C)c1cocc1N:

CN(C)c1cocc1[NH-]: N; 1559

CN(C)c1cocc1S:

CN(C)c1cocc1[S-]: S; 1427

CN(C)c1cocc1S(C)(=O)=O:

[CH2-]S(=O)(=O)c1cocc1N(C)C: C; 1525